**Conformers of CC(C)[C@H]1CCCS[C@@H]1[C@@H](C)c1nccc2c1CCCC2 (computed, gas phase, atoms numbered as in the SMILES, hydrogens last, from a machine-learned potential, ±0.4 kJ/mol)**

conformer	shape	energy above the lowest (kJ/mol)
1	C1-C2-C4-C5 48°; S8-C9-C10-C11 59°; C9-C10-C12-N13 -47°; C2 on C4 axial; C10 on C9 axial	0.0
2	C1-C2-C4-C5 174°; S8-C9-C10-C11 59°; C9-C10-C12-N13 -47°; C2 on C4 axial; C10 on C9 axial	1.5
3	C1-C2-C4-C5 37°; S8-C9-C10-C11 151°; C9-C10-C12-N13 -82°; C2 on C4 axial; C10 on C9 axial	15.1
4	C1-C2-C4-C5 77°; S8-C9-C10-C11 54°; C9-C10-C12-N13 -47°; C2 on C4 axial; C10 on C9 axial	15.1
5	C1-C2-C4-C5 77°; S8-C9-C10-C11 53°; C9-C10-C12-N13 -49°; C2 on C4 axial; C10 on C9 axial	16.5